**Conformers, computed (gas phase, atoms numbered as in the SMILES, hydrogens last, ±0.1 kcal/mol)**

C=C[C@H]1NCO[C@]1(O)C#N:

conformer: shape | energy above the lowest (kcal/mol)
- 1: C1-C2-C3-N4 126°; O6-C7-O8-H18 -51° | 0.00
- 2: C1-C2-C3-N4 15°; O6-C7-O8-H18 -52° | 0.20
- 3: C1-C2-C3-N4 -132°; O6-C7-O8-H18 -47° | 1.71
- 4: C1-C2-C3-N4 12°; O6-C7-O8-H18 60° | 2.87

C=C[C@H]1NCO[C@@]1(O)C#N:

- 1: C1-C2-C3-N4 14°; O6-C7-O8-H18 52° | 0.00
- 2: C1-C2-C3-N4 14°; O6-C7-O8-H18 64° | 0.44
- 3: C1-C2-C3-N4 124°; O6-C7-O8-H18 63° | 0.47
- 4: C1-C2-C3-N4 -94°; O6-C7-O8-H18 54° | 2.16
- 5: C1-C2-C3-N4 -162°; O6-C7-O8-H18 62° | 2.31

C=C[C@H]1NCOc2nc3c(N)cccc3cc21:

- 1: C1-C2-C3-N4 -126°; C9-C10-N11-H25 -17° | 0.00
- 2: C1-C2-C3-N4 120°; C9-C10-N11-H25 -153° | 0.75
- 3: C1-C2-C3-N4 12°; C9-C10-N11-H25 17° | 0.84
- 4: C1-C2-C3-N4 -107°; C9-C10-N11-H25 17° | 1.35
- 5: C1-C2-C3-N4 124°; C9-C10-N11-H25 17° | 1.64

C=C[C@H]1NCS[C@](CN)(OC)[C@H]1C(=O)Nc1ncsc1C=O:

- 1: C1-C2-C3-N4 -9°; S6-C7-C8-N9 -179°; C7-C8-N9-H32 -73°; S6-C7-O10-C11 64°; C7-C12-C13-O14 -94°; C2 on C3 equatorial; C8 on C7 equatorial; O10 on C7 axial; C13 on C12 axial; hydrogen bond N15-H···N4 1.99 Å; hydrogen bond N15-H···O22 2.25 Å | 0.00
- 2: C1-C2-C3-N4 2°; S6-C7-C8-N9 69°; C7-C8-N9-H32 -63°; S6-C7-O10-C11 62°; C7-C12-C13-O14 73°; C2 on C3 equatorial; C8 on C7 equatorial; O10 on C7 axial; C13 on C12 axial; hydrogen bond N4-H···O14 2.16 Å | 1.63
- 3: C1-C2-C3-N4 131°; S6-C7-C8-N9 62°; C7-C8-N9-H32 -64°; S6-C7-O10-C11 61°; C7-C12-C13-O14 82°; C2 on C3 equatorial; C8 on C7 equatorial; O10 on C7 axial; C13 on C12 axial; hydrogen bond N4-H···O14 2.19 Å; hydrogen bond N15-H···O22 2.00 Å | 3.64
- 4: C1-C2-C3-N4 0°; S6-C7-C8-N9 -37°; C7-C8-N9-H32 69°; S6-C7-O10-C11 66°; C7-C12-C13-O14 70°; C2 on C3 equatorial; C8 on C7 equatorial; O10 on C7 axial; C13 on C12 axial; hydrogen bond N4-H···O14 2.21 Å | 3.92
- 5: C1-C2-C3-N4 -138°; S6-C7-C8-N9 -57°; C7-C8-N9-H32 71°; S6-C7-O10-C11 59°; C7-C12-C13-O14 -90°; C2 on C3 equatorial; C8 on C7 equatorial; O10 on C7 axial; C13 on C12 axial; hydrogen bond N15-H···N4 1.96 Å | 4.28

C=C[C@H]1NCS[C@@](CN)(OC)[C@H]1C(=O)Nc1ncsc1C=O:

- 1: C1-C2-C3-N4 121°; S6-C7-C8-N9 60°; C7-C8-N9-H32 55°; S6-C7-O10-C11 -176°; C7-C12-C13-O14 -119°; C2 on C3 equatorial; C8 on C7 axial; O10 on C7 equatorial; C13 on C12 axial; hydrogen bond N15-H···O22 2.16 Å | 0.00
- 2: C1-C2-C3-N4 120°; S6-C7-C8-N9 60°; C7-C8-N9-H32 -60°; S6-C7-O10-C11 -174°; C7-C12-C13-O14 -101°; C2 on C3 equatorial; C8 on C7 axial; O10 on C7 equatorial; C13 on C12 axial; hydrogen bond N15-H···N4 2.06 Å; hydrogen bond N15-H···O22 2.13 Å | 0.81
- 3: C1-C2-C3-N4 8°; S6-C7-C8-N9 -73°; C7-C8-N9-H32 157°; S6-C7-O10-C11 -65°; C7-C12-C13-O14 -105°; hydrogen bond N4-H···O10 2.30 Å; hydrogen bond N15-H···O10 2.16 Å; hydrogen bond N15-H···O22 1.98 Å | 2.06
- 4: C1-C2-C3-N4 -14°; S6-C7-C8-N9 -70°; C7-C8-N9-H32 -66°; S6-C7-O10-C11 -62°; C7-C12-C13-O14 -128°; hydrogen bond N15-H···O10 1.95 Å | 2.37
- 5: C1-C2-C3-N4 -109°; S6-C7-C8-N9 -69°; C7-C8-N9-H32 51°; S6-C7-O10-C11 -65°; C7-C12-C13-O14 -152°; C2 on C3 axial; C8 on C7 equatorial; O10 on C7 axial; C13 on C12 equatorial; hydrogen bond N15-H···O10 1.94 Å; hydrogen bond N15-H···O22 2.10 Å | 4.37

C=C[C@H]1Nc2c1nnc([N+](=O)[O-])c2/N=C(/N)c1ncncn1:

- 1: C1-C2-C3-N4 125°; N8-C9-N10-O11 -122°; C9-C13-N14-C15 -80°; N14-C15-N16-H28 -14°; N14-C15-C17-N18 -23° | 0.00
- 2: C1-C2-C3-N4 134°; N8-C9-N10-O11 -122°; C9-C13-N14-C15 -81°; N14-C15-N16-H28 -164°; N14-C15-C17-N18 -19° | 0.22
- 3: C1-C2-C3-N4 132°; N8-C9-N10-O11 121°; C9-C13-N14-C15 80°; N14-C15-N16-H28 14°; N14-C15-C17-N18 -157° | 0.32